# Geometry, calculated (isolated molecules, Å, at the energy minimum)

26
C10H14OS
H -0.3513 2.4256 1.4132
C -1.1614 1.8072 -0.5043
H 3.5551 -1.9770 0.1960
H 1.1457 -2.7487 1.9298
S 0.0129 -0.2341 0.8702
H -2.1816 4.0275 1.9377
C 3.0046 -2.4124 1.0194
H 1.4736 -1.2507 -0.7496
C 0.2304 -3.4532 -1.6681
C -2.0355 3.7661 0.9013
H -1.6910 2.1699 -1.3791
H -0.0830 4.8182 0.7918
H -0.2414 -4.4174 -1.8015
H 3.5709 -2.9219 1.7851
H -0.9951 -0.1224 -1.3413
H 1.2167 -3.3376 -2.0998
C 0.8407 -1.6371 0.0505
H -0.8497 4.4912 -0.8273
O -0.6381 -2.3276 -1.8443
C -0.7841 0.5235 -0.5013
H -0.9034 -2.9752 0.1547
C -0.1465 -2.6137 -0.5338
H -2.9389 3.7031 0.3133
C -0.9398 2.7772 0.5775
C 1.6786 -2.3161 1.0900
C -0.7884 4.2358 0.2200
SMILES: C=C[C@H](S/C=C\C1CC1)[C@@H]1CO1